Calculated geometry (isolated molecules, Å, at the energy minimum)

46
C15H23NO5S2
H 1.7640 -1.5432 2.1281
O -1.3760 -0.3426 3.6241
H -0.3823 1.2089 5.8064
H -0.3587 -3.2044 -1.0446
C -0.9206 -0.5236 -3.0308
C 0.6038 0.8418 2.2298
C 0.2068 1.6826 -4.2568
O -1.4510 -3.0482 -3.1522
C -0.1042 1.5812 4.8230
H -0.8644 2.2589 4.4452
O -2.9381 -1.5598 -1.8091
C -1.6092 0.6820 -3.0281
H 1.1709 -0.0077 -1.0232
O 0.9840 -0.7204 4.3023
H -0.5145 -2.3786 2.3637
H -2.1073 -2.1714 0.5654
H -0.1500 2.1479 -0.5848
H 2.3971 0.5304 2.8634
N -0.6655 -2.2423 -0.9795
H 1.4125 2.3878 -1.3440
H -1.6366 -0.0237 1.3537
S -0.0384 0.1528 3.7869
H 0.6489 2.5450 -4.7352
C -0.0828 -2.4246 1.3651
H -2.5783 0.7381 -2.5537
C 0.3215 -0.6461 -3.6490
C 1.1228 -1.4922 1.2499
H 1.2249 2.7178 0.3732
C -1.0377 1.7898 -3.6485
O 1.9009 1.2894 2.5344
H 1.7248 -1.7698 0.3843
H 0.8277 -1.6011 -3.6534
H 0.8759 2.0469 4.8477
C 1.3208 0.6068 -0.1335
C -1.0869 -1.8405 0.3778
C 0.5332 -0.0796 0.9988
C 0.8858 0.4652 -4.2583
C 0.9253 2.0470 -0.4316
C -0.9412 -0.3301 0.5755
H 0.1604 -3.4670 1.1543
H 2.3850 0.5690 0.1045
S -1.6397 -1.9424 -2.2661
H 1.8500 0.3830 -4.7391
H -1.1962 0.2227 -0.3266
H -0.0015 1.7316 2.0463
H -1.5660 2.7324 -3.6559

Structure: CC[C@]1([C@H](O)S(C)(=O)=O)CC[C@H](NS(=O)(=O)c2ccccc2)C1

46
C15H23NO5S2
H 0.2897 -1.4104 -1.9029
C 1.0726 4.2908 -1.6709
O 1.2297 2.4444 -3.9432
H -2.1550 -0.5343 -2.0118
H -1.9882 -0.2649 1.0142
H -2.6007 0.8648 -1.0225
H 1.3103 -0.7474 -0.6392
H -2.7823 -1.5639 0.1185
C 2.1054 3.5733 0.8208
H 2.5112 3.2993 1.7839
C 2.0174 2.6198 -0.1873
H -2.4528 -2.6348 3.9929
C -1.9111 0.0245 -1.1052
H 0.9439 -4.1492 0.3359
H -2.2911 -1.0745 3.1409
H 0.1976 -4.8802 -1.0711
N -0.1440 1.0806 -2.4503
C -1.9303 -0.8849 0.1210
C 0.4504 -3.9278 -0.6082
C -0.4509 0.4454 -1.1677
H -2.7460 -2.5588 2.2316
C 0.2773 -0.8768 -0.9513
C -2.1744 -2.1509 3.0589
H 0.8568 6.2542 -0.8410
H -0.2416 1.1219 -0.3322
H 1.1583 -3.4200 -1.2631
O -0.3436 -3.9375 2.5792
C -0.8108 -3.1002 -0.3954
H 2.3600 1.6073 -0.0297
O 2.3022 0.7633 -2.4419
H -0.8706 1.6993 -2.7876
C 0.1635 -1.6013 1.4199
H 0.6969 4.5523 -2.6497
H 1.7595 5.6172 1.3696
H 0.7098 -0.2670 2.6892
C 1.4965 2.9877 -1.4245
O 0.2395 -1.9559 3.9649
S -0.4655 -2.5348 2.8481
S 1.3235 1.7699 -2.6901
O 0.3023 -0.2607 1.8137
H 1.1400 -2.0892 1.3062
C 1.6818 4.8770 0.5860
H -1.3581 -3.0228 -1.3389
C -0.5828 -1.6595 0.0840
C 1.1704 5.2366 -0.6579
H -1.4666 -3.6222 0.3039

Structure: CC[C@]1([C@@H](O)S(C)(=O)=O)CC[C@H](NS(=O)(=O)c2ccccc2)C1